Enthalpies of homolysis, calculated (gas phase, 298.15 K, ±0.03 eV)

**COC(=O)c1ccc2ccc(C#N)nc2c1**

bond: radicals formed | enthalpy of homolysis (eV)
- C-O: methyl radical ([CH3]) + N#Cc1ccc2ccc(C([O])=O)cc2n1 | 3.858
- C-O: methoxy radical (C[O]) + N#Cc1ccc2ccc([C]=O)cc2n1 | 4.392
- C-C: CO[C]=O + N#Cc1ccc2cc[c]cc2n1 | 4.661
- C-C: COC(=O)c1ccc2cc[c]nc2c1 + [C]#N | 5.406
- C-H: [CH2]OC(=O)c1ccc2ccc(C#N)nc2c1 + hydrogen atom ([H]) | 4.313
- C-H: COC(=O)c1[c]cc2ccc(C#N)nc2c1 + hydrogen atom ([H]) | 4.979
- C-H: COC(=O)c1c[c]c2ccc(C#N)nc2c1 + hydrogen atom ([H]) | 4.923
- C-H: COC(=O)c1ccc2[c]cc(C#N)nc2c1 + hydrogen atom ([H]) | 4.915
- C-H: COC(=O)c1ccc2c[c]c(C#N)nc2c1 + hydrogen atom ([H]) | 4.979
- C-H: COC(=O)c1[c]c2nc(C#N)ccc2cc1 + hydrogen atom ([H]) | 5.049

**COC(=O)c1ccc2ccc(C(C)=O)cc2n1**

- C-O: methyl radical ([CH3]) + CC(=O)c1ccc2ccc(C([O])=O)nc2c1 | 3.810
- C-O: methoxy radical (C[O]) + CC(=O)c1ccc2ccc([C]=O)nc2c1 | 4.363
- C-C: CO[C]=O + CC(=O)c1ccc2cc[c]nc2c1 | 4.308
- C-C: COC(=O)c1ccc2cc[c]cc2n1 + acetyl radical (C[C]=O) | 4.260
- C-C: COC(=O)c1ccc2ccc([C]=O)cc2n1 + methyl radical ([CH3]) | 3.719
- C-H: [CH2]OC(=O)c1ccc2ccc(C(C)=O)cc2n1 + hydrogen atom ([H]) | 4.299
- C-H: COC(=O)c1[c]cc2ccc(C(C)=O)cc2n1 + hydrogen atom ([H]) | 4.991
- C-H: COC(=O)c1c[c]c2ccc(C(C)=O)cc2n1 + hydrogen atom ([H]) | 4.896
- C-H: COC(=O)c1ccc2[c]cc(C(C)=O)cc2n1 + hydrogen atom ([H]) | 4.899
- C-H: COC(=O)c1ccc2c[c]c(C(C)=O)cc2n1 + hydrogen atom ([H]) | 4.925
- C-H: [CH2]C(=O)c1ccc2ccc(C(=O)OC)nc2c1 + hydrogen atom ([H]) | 4.190
- C-H: COC(=O)c1ccc2ccc(C(C)=O)[c]c2n1 + hydrogen atom ([H]) | 4.955

**COC(=O)c1ccc2ccc(C(C)C)nc2c1**

- C-O: methyl radical ([CH3]) + CC(C)c1ccc2ccc(C([O])=O)cc2n1 | 3.805
- C-O: methoxy radical (C[O]) + CC(C)c1ccc2ccc([C]=O)cc2n1 | 4.357
- C-C: CO[C]=O + CC(C)c1ccc2cc[c]cc2n1 | 4.668
- C-C: COC(=O)c1ccc2cc[c]nc2c1 + isopropyl radical (C[CH]C) | 4.215
- C-C: C[CH]c1ccc2ccc(C(=O)OC)cc2n1 + methyl radical ([CH3]) | 3.309
- C-H: [CH2]OC(=O)c1ccc2ccc(C(C)C)nc2c1 + hydrogen atom ([H]) | 4.300
- C-H: COC(=O)c1[c]cc2ccc(C(C)C)nc2c1 + hydrogen atom ([H]) | 4.964
- C-H: COC(=O)c1c[c]c2ccc(C(C)C)nc2c1 + hydrogen atom ([H]) | 4.900
- C-H: COC(=O)c1ccc2[c]cc(C(C)C)nc2c1 + hydrogen atom ([H]) | 4.871
- C-H: COC(=O)c1ccc2c[c]c(C(C)C)nc2c1 + hydrogen atom ([H]) | 4.880
- C-H: COC(=O)c1ccc2ccc([C](C)C)nc2c1 + hydrogen atom ([H]) | 3.738
- C-H: [CH2]C(C)c1ccc2ccc(C(=O)OC)cc2n1 + hydrogen atom ([H]) | 4.416
- C-H: COC(=O)c1[c]c2nc(C(C)C)ccc2cc1 + hydrogen atom ([H]) | 5.021